# Effects of one substituent (calculated, gas phase, 298.15 K, from a machine-learned potential, ±0.6 kcal/mol)

## Bond dissociation enthalpy

substituent	molecule	product	bond dissociation enthalpy (kcal/mol)
benzyl	CC(=O)CC(N)CCc1ccccc1	CC(=O)C[CH]CCc1ccccc1 + [NH2]	85.3
acetyl	CC(=O)CC(N)CC(C)=O	CC(=O)C[CH]CC(C)=O + [NH2]	86.2
acetamido	CC(=O)CC(N)CNC(C)=O	CC(=O)C[CH]CNC(C)=O + [NH2]	86.8
trifluoromethyl	CC(=O)CC(N)CC(F)(F)F	CC(=O)C[CH]CC(F)(F)F + [NH2]	87.2
hydroxy	CC(=O)CC(N)CO	CC(=O)C[CH]CO + [NH2]	88.0

## Deprotonation enthalpy

substituent	molecule	product	deprotonation enthalpy (kcal/mol)
methylsulfonyl	CS(=O)(=O)c1ccc[nH]1	CS(=O)(=O)c1ccc[n-]1	338.2
bromo	Brc1ccc[nH]1	Brc1ccc[n-]1	346.4
hydroxy	Oc1ccc[nH]1	Oc1ccc[n-]1	352.5
cyclopropyl	c1c[nH]c(C2CC2)c1	c1c[n-]c(C2CC2)c1	356.5
ethyl	CCc1ccc[nH]1	CCc1ccc[n-]1	358.1

## Loss of water

substituent	molecule	product	reaction enthalpy (kcal/mol)
methyl	C=CCC(C)CO	C=CCC(=C)C + O	7.0
2-thienyl	C=CCC(CO)c1cccs1	C=CCC(=C)c1cccs1 + O	7.0
hydroxymethyl	C=CCC(CO)CO	C=CCC(=C)CO + O	8.8
trifluoromethoxy	C=CCC(CO)OC(F)(F)F	C=CCC(=C)OC(F)(F)F + O	9.4
bromo	C=CCC(Br)CO	C=CCC(=C)Br + O	10.6